Calculated positions (Å) and forces (eV/Å, ±0.009), distorted molecules. Atoms in the order of the SMILES, hydrogens last

**CC(C)(C)CC[SiH3]**

Energy above the relaxed shape: 0.28 eV

23
positions, forces
C 1.86 -0.47 -0.48 0.04 4.39 -1.74
C 0.41 -0.83 -0.42 -0.53 -0.84 0.28
C 0.39 -2.28 0.08 -0.43 -0.22 0.07
C -0.25 -0.77 -1.79 0.11 0.04 0.02
C -0.36 0.02 0.60 0.07 0.05 -0.01
C -0.46 1.52 0.28 0.00 -0.03 0.00
Si -1.43 2.45 1.59 0.00 0.00 -0.01
H 1.93 0.64 -0.92 -0.09 -2.10 0.84
H 2.43 -1.03 -1.18 0.41 -0.87 -0.38
H 2.35 -0.38 0.46 0.34 -0.38 0.91
H 0.92 -2.93 -0.61 -0.01 0.02 0.00
H -0.64 -2.64 0.16 0.00 -0.07 0.03
H 0.86 -2.36 1.06 -0.01 0.01 -0.02
H -1.29 -1.07 -1.74 0.02 0.00 0.03
H -0.20 0.23 -2.21 0.02 0.00 0.00
H 0.26 -1.44 -2.49 0.01 -0.01 -0.02
H 0.10 -0.11 1.58 0.00 0.00 0.00
H -1.37 -0.39 0.68 0.03 -0.01 -0.01
H 0.53 1.96 0.21 0.01 0.00 0.00
H -0.95 1.68 -0.68 0.01 0.01 0.01
H -0.78 2.31 2.91 0.01 0.00 0.00
H -1.50 3.89 1.26 0.00 0.01 0.00
H -2.80 1.91 1.69 -0.01 0.00 0.00

**N[C@@H]1N[C@H]1C(F)F**

Energy above the relaxed shape: 1.68 eV

13
positions, forces
N -0.13 -0.98 2.03 3.65 7.18 -4.38
C -0.44 -0.19 0.71 0.25 2.95 8.14
N -0.81 -0.85 -0.37 -3.36 -3.39 -4.38
C 0.44 -0.25 -0.43 2.95 3.02 -0.35
C 0.71 1.05 -1.19 -3.10 -1.35 -2.67
F 0.95 0.69 -2.55 -0.05 0.65 1.94
F -0.45 1.84 -1.25 1.20 -0.96 0.23
H 0.25 -1.76 1.74 1.97 -4.73 -1.28
H -0.92 -1.09 2.44 -6.00 -1.18 3.22
H -0.97 0.80 0.97 1.16 -1.67 -0.40
H -1.48 -0.33 -0.89 -0.57 -0.16 -0.54
H 1.32 -0.82 -0.40 0.60 -0.96 -0.05
H 1.48 1.68 -0.86 1.29 0.59 0.51